# Computed isomers (isolated molecules, 298.15 K)

## C9H17F3 (±2 kJ/mol)

{"isomer": "CC(C)CCCCCC(F)(F)F", "delta_h_relative_to_the_lowest_isomer_listed_kj_per_mol": 4}
{"isomer": "C[C@@H](CCC(F)(F)F)C(C)(C)C", "delta_h_relative_to_the_lowest_isomer_listed_kj_per_mol": 0}

## C7H14ClN (±1.7 kJ/mol)

{"isomer": "CC(C)(C)[N@@]1C[C@@H]1CCl", "delta_h_relative_to_the_lowest_isomer_listed_kj_per_mol": 145}
{"isomer": "CC/C=C/N(C)CCCl", "delta_h_relative_to_the_lowest_isomer_listed_kj_per_mol": 133}
{"isomer": "CCCN(C)/C=C/CCl", "delta_h_relative_to_the_lowest_isomer_listed_kj_per_mol": 126}
{"isomer": "N[C@H]1CC[C@H](CCl)CC1", "delta_h_relative_to_the_lowest_isomer_listed_kj_per_mol": 14}
{"isomer": "N[C@@H](Cl)C1CCCCC1", "delta_h_relative_to_the_lowest_isomer_listed_kj_per_mol": 0}

## C9H8ClNO2 (±1 kJ/mol)

{"isomer": "C/C(=C/Cl)c1ccc([N+](=O)[O-])cc1", "delta_h_relative_to_the_lowest_isomer_listed_kj_per_mol": 5}
{"isomer": "C/C(=C\\Cl)c1ccc([N+](=O)[O-])cc1", "delta_h_relative_to_the_lowest_isomer_listed_kj_per_mol": 0}

## C9H12F3NOS (±1 kJ/mol)

{"isomer": "O=C[C@@]12CC[C@H]1CN[C@H](C(F)(F)F)SC2", "delta_h_relative_to_the_lowest_isomer_listed_kj_per_mol": 14}
{"isomer": "O=C[C@@]12CC[C@H]1CN[C@@H](C(F)(F)F)SC2", "delta_h_relative_to_the_lowest_isomer_listed_kj_per_mol": 9}
{"isomer": "O=C[C@@]12CC[C@@H]1CN[C@@H](C(F)(F)F)SC2", "delta_h_relative_to_the_lowest_isomer_listed_kj_per_mol": 2}
{"isomer": "O=C[C@@]12CC[C@@H]1CN[C@H](C(F)(F)F)SC2", "delta_h_relative_to_the_lowest_isomer_listed_kj_per_mol": 0}

## C9H14O (±0.8 kJ/mol)

{"isomer": "CC(C)/C=C\\C=C/[C@@H]1CO1", "delta_h_relative_to_the_lowest_isomer_listed_kj_per_mol": 13}
{"isomer": "CC(C)/C=C/C=C\\[C@@H]1CO1", "delta_h_relative_to_the_lowest_isomer_listed_kj_per_mol": 8}
{"isomer": "CC(C)/C=C\\C=C\\[C@@H]1CO1", "delta_h_relative_to_the_lowest_isomer_listed_kj_per_mol": 6}
{"isomer": "CC(C)/C=C/C=C/[C@@H]1CO1", "delta_h_relative_to_the_lowest_isomer_listed_kj_per_mol": 0}

## C10H7NO3 (±3 kJ/mol)

{"isomer": "O=CCC#Cc1ccc([N+](=O)[O-])cc1", "delta_h_relative_to_the_lowest_isomer_listed_kj_per_mol": 464}
{"isomer": "N#CCOC(=O)c1cccc(C=O)c1", "delta_h_relative_to_the_lowest_isomer_listed_kj_per_mol": 64}
{"isomer": "NC(=O)c1cc2ccc(C=O)cc2o1", "delta_h_relative_to_the_lowest_isomer_listed_kj_per_mol": 0}

## C12H13FN4O2S (±1.3 kJ/mol)

{"isomer": "O=S(=O)(Nc1cc2ncccc2nn1)[C@@H]1CCC[C@@H]1F", "delta_h_relative_to_the_lowest_isomer_listed_kj_per_mol": 6}
{"isomer": "O=S(=O)(Nc1cc2ncccc2nn1)[C@@H]1CCC[C@H]1F", "delta_h_relative_to_the_lowest_isomer_listed_kj_per_mol": 0}

## C7H10O3 (±0.8 kJ/mol)

{"isomer": "C[C@@H]1CC[C@H](C(=O)O)C1=O", "delta_h_relative_to_the_lowest_isomer_listed_kj_per_mol": 2}
{"isomer": "C[C@@H]1CC[C@@H](C(=O)O)C1=O", "delta_h_relative_to_the_lowest_isomer_listed_kj_per_mol": 0}